Conformers of C/C(O)=C\CN, calculated (gas phase, atoms numbered as in the SMILES, hydrogens last, ±0.4 kJ/mol)

{"conformer": "1", "shape": "C1-C2-O3-H10 -180°; C2-C4-C5-N6 -119°; C4-C5-N6-H14 -180°", "energy_above_the_lowest_kj_per_mol": 0.0}
{"conformer": "2", "shape": "C1-C2-O3-H10 -180°; C2-C4-C5-N6 -111°; C4-C5-N6-H14 52°", "energy_above_the_lowest_kj_per_mol": 0.6}
{"conformer": "3", "shape": "C1-C2-O3-H10 -179°; C2-C4-C5-N6 -75°; C4-C5-N6-H14 -52°", "energy_above_the_lowest_kj_per_mol": 3.7}
{"conformer": "4", "shape": "C1-C2-O3-H10 1°; C2-C4-C5-N6 -120°; C4-C5-N6-H14 -179°", "energy_above_the_lowest_kj_per_mol": 8.3}